# Bond dissociation enthalpies of C=CC1CC(C(=O)O)N1 (computed, gas phase, 298.15 K, some bonds left out, ±0.5 kcal/mol)

bond	radicals formed	bond dissociation enthalpy (kcal/mol)
C-H	[CH]=CC1CC(C(=O)O)N1 + [H]	111.9
C-O	C=CC1CC([C]=O)N1 + [OH]	109.5
C-H	C=[C]C1CC(C(=O)O)N1 + [H]	109.1
C-H	C=CC1[CH]C(C(=O)O)N1 + [H]	102.4
C-C	[CH]=C + O=C(O)C1C[CH]N1	98.9
N-H	C=CC1CC(C(=O)O)[N]1 + [H]	98.2
C-C	C=CC1C[CH]N1 + O=[C]O	89.1
C-H	C=CC1C[C](C(=O)O)N1 + [H]	84.0
C-H	C=C[C]1CC(C(=O)O)N1 + [H]	81.2